## Heats of reaction (computed, gas phase, 298.15 K, ±1.1 kcal/mol)

reaction: type | reaction enthalpy (kcal/mol) | Gibbs energy of reaction (kcal/mol)
COCCc1cc2ccccc2cc1COc1cncnn1 + C → CCc1cc2ccccc2cc1COc1cncnn1 + COC: exchange of groups with methane | 6.5 | 4.4
COCCc1cc2ccccc2cc1COc1cncnn1 + C → CCOC + Cc1cc2ccccc2cc1COc1cncnn1: exchange of groups with methane | 2.8 | -0.1
COCCc1cc2ccccc2cc1COc1cncnn1 + ClCl → COC(Cl)Cc1cc2ccccc2cc1COc1cncnn1 + Cl: chlorination of a saturated carbon | -33.8 | -32.8
COCCc1cc2ccccc2cc1COc1cncnn1 + ClCl → COCC(Cl)c1cc2ccccc2cc1COc1cncnn1 + Cl: chlorination of a saturated carbon | -27.2 | -26.6
COCCc1ncc(Br)c(OC#N)c1OC(F)(F)F + ClCl → COCC(Cl)c1ncc(Br)c(OC#N)c1OC(F)(F)F + Cl: chlorination of a saturated carbon | -25.1 | -24.8
COCCc1ncc(Br)c(OC#N)c1OC(F)(F)F + C → CCOC + Cc1ncc(Br)c(OC#N)c1OC(F)(F)F: exchange of groups with methane | 2.7 | -0.4
COCCc1ncc(Br)c(OC#N)c1OC(F)(F)F + O[N+](=O)[O-] → COCCc1nc([N+](=O)[O-])c(Br)c(OC#N)c1OC(F)(F)F + O: nitration of the aromatic ring with nitric acid | -21.2 | -20.0
COCCc1ncc(Br)c(OC#N)c1OC(F)(F)F + C → CCc1ncc(Br)c(OC#N)c1OC(F)(F)F + COC: exchange of groups with methane | 6.3 | 4.1